# Electron affinities of radicals (calculated, gas phase, 298.15 K, ±2 kJ/mol)

radical	anion	electron affinity (kJ/mol)
NC(=O)[C]1CC(N)CO1	NC(=O)[C-]1CC(N)CO1	98.1
CN(C)CNC(=O)[CH]O	CN(C)CNC(=O)[CH-]O	106.0
[NH]C1COC(C(N)=O)C1	[NH-]C1COC(C(N)=O)C1	129.3
CC[CH]C(=O)N(C)C	CC[CH-]C(=O)N(C)C	141.9
N[C](S)C(=O)NCCO	N[C-](S)C(=O)NCCO	158.2
CSCC[CH]S(C)(=O)=O	CSCC[CH-]S(C)(=O)=O	211.6
[CH2]S(=O)(=O)CCCSC	[CH2-]S(=O)(=O)CCCSC	223.5
CC1CCCC([O])O1	CC1CCCC([O-])O1	228.2
NC(S)C(=O)NCC[O]	NC(S)C(=O)NCC[O-]	252.1
CN(C)CNC(=O)C[O]	CN(C)CNC(=O)C[O-]	257.2
NC([S])C(=O)NCCO	NC([S-])C(=O)NCCO	286.9
[NH]C(=O)C1CC(N)CO1	[NH-]C(=O)C1CC(N)CO1	300.2
CN(C)C[N]C(=O)CO	CN(C)C[N-]C(=O)CO	305.5
NC(S)C(=O)[N]CCO	NC(S)C(=O)[N-]CCO	345.5